Conformers of OC[C@@H](C[C@@H]1CO1)c1ccco1, computed (isolated molecules, atoms numbered as in the SMILES, hydrogens last, machine-learned potential, ±0.1 kcal/mol)

conformer  shape                                                                                                                     ΔE (kcal/mol)
1          H13-O1-C2-C3 80°; O1-C2-C3-C4 -52°; C2-C3-C4-C5 -52°; C3-C4-C5-C6 148°; C2-C3-C8-C9 -20°; hydrogen bond O1-H···O7 2.08 Å  0.00
2          H13-O1-C2-C3 -80°; O1-C2-C3-C4 74°; C2-C3-C4-C5 -62°; C3-C4-C5-C6 151°; C2-C3-C8-C9 112°; hydrogen bond O1-H···O7 1.95 Å  0.91
3          H13-O1-C2-C3 -56°; O1-C2-C3-C4 -55°; C2-C3-C4-C5 -174°; C3-C4-C5-C6 138°; C2-C3-C8-C9 121°                                1.03
4          H13-O1-C2-C3 56°; O1-C2-C3-C4 176°; C2-C3-C4-C5 -62°; C3-C4-C5-C6 152°; C2-C3-C8-C9 104°                                  1.75
5          H13-O1-C2-C3 68°; O1-C2-C3-C4 60°; C2-C3-C4-C5 -171°; C3-C4-C5-C6 140°; C2-C3-C8-C9 119°                                  1.91